**Calculated tautomers (isolated molecules, 298.15 K, from a machine-learned potential, ±0.014 eV)**

tautomer A: tautomer B | ΔH (A to B) (eV) | ΔG (A to B) (eV)
O=Cc1cc[nH]n1: O=Cc1ccn[nH]1 | -0.011 | -0.010
O=Cc1cc[nH]n1: O=CC1C=CN=N1 | 1.404 | 1.377
O=Cc1cc[nH]n1: OC=C1C=CN=N1 | 1.035 | 1.044